Calculated electron affinities of radicals (gas phase, 298.15 K, machine-learned potential, ±2 kJ/mol):

radical: anion; electron affinity (kJ/mol)
[CH2]C(=O)ON1CCC(C=C)C1: C=CC1CCN(OC([CH2-])=O)C1; 176.3
[CH2]C(=O)N1CCOC(Br)C1: [CH2-]C(=O)N1CCOC(Br)C1; 188.2